# Enthalpies of isomers, computed (isolated molecules, 298.15 K)

## C10H12O2 (±0.01 eV)

isomer: relative enthalpy (eV)
CC#CCC(=O)/C=C(/O)C1CC1: 0.400
CC#CCC(=O)/C=C(\O)C1CC1: 0.000

## C12H19N3O2 (±0.03 eV)

CO[C@H]1C[C@@H](CN)[C@]2(C#CC=O)N[C@]12N(C)C: 4.081
Cn1cc(O[C@]2(C)NC[C@@H]3CC[C@]3(C)O2)cn1: 1.807
CNc1cc(C)c(NC)c(CN)c1C(=O)OC: 0.257
N[C@H]1CCCCC[C@H]1NC(=O)n1ccc(O)c1: 0.000